**Enthalpies of homolysis of CC#Cc1cccc(OP(=O)(O)O)c1 (calculated, gas phase, 298.15 K, ±0.6 kcal/mol)**

| bond | radicals formed | enthalpy of homolysis (kcal/mol) |
| --- | --- | --- |
| C-H | [CH2]C#Cc1cccc(OP(=O)(O)O)c1 + [H] | 88.5 |
| O-P | CC#Cc1cccc([O])c1 + O=[P](O)O | 91.7 |
| C-O | CC#Cc1c[c]ccc1 + [O]P(=O)(O)O | 106.4 |
| C-H | CC#Cc1c[c]cc(OP(=O)(O)O)c1 + [H] | 113.0 |
| C-H | CC#Cc1[c]ccc(OP(=O)(O)O)c1 + [H] | 114.5 |
| C-H | CC#Cc1cc[c]c(OP(=O)(O)O)c1 + [H] | 115.3 |
| O-H | CC#Cc1cccc(OP([O])(=O)O)c1 + [H] | 115.4 |
| C-H | CC#Cc1[c]c(OP(=O)(O)O)ccc1 + [H] | 116.1 |
| O-P | CC#Cc1cccc(O[P](=O)O)c1 + [OH] | 123.2 |
| C-C | [CH3] + [C]#Cc1cccc(OP(=O)(O)O)c1 | 124.1 |
| C-C | [C]#CC + O=P(O)(O)Oc1c[c]ccc1 | 139.5 |